Isomers, computed (gas phase, 298.15 K):

C14H28NO2PS (±3 kJ/mol)

isomer	relative enthalpy (kJ/mol)
CP(C)[C@H]1CCCCC[C@@H]2CNC[C@H](S(C)(=O)=O)[C@@H]21	41
CC(C)C[P@](C)N1CC[C@@]2(O)CCOC[C@H]2C[C@@H]1S	0

C12H16O (±2 kJ/mol)

isomer	relative enthalpy (kJ/mol)
C=CCOc1cccc(C(C)C)c1	0
CCCOc1cccc(C2CC2)c1	21
CCc1cccc(OCC2CC2)c1	25

C13H13N5O5 (±1.4 kJ/mol)

isomer	relative enthalpy (kJ/mol)
COc1cc(/C=N/O)c(C(=O)Nc2cnon2)c(NC(C)=O)c1	1
COc1cc(/C=N\O)c(C(=O)Nc2cnon2)c(NC(C)=O)c1	0

C4H9NO3S2 (±1.9 kJ/mol)

isomer	relative enthalpy (kJ/mol)
CS(=O)(=O)CN(C=O)CS	0
C[S@](=O)/C=N/CS(C)(=O)=O	157

C9H13ClN4OS (±1.1 kJ/mol)

isomer	relative enthalpy (kJ/mol)
NC(=O)[C@H]1C[C@@H](Cc2nc[nH]n2)S[C@H](Cl)C1	6
NC(=O)[C@H]1C[C@H](Cc2nc[nH]n2)S[C@H](Cl)C1	0
NC(=O)[C@H]1C[C@@H](Cc2nc[nH]n2)S[C@@H](Cl)C1	16
NC(=O)[C@H]1C[C@H](Cc2nc[nH]n2)S[C@@H](Cl)C1	8

C9H12O (±0.8 kJ/mol)

isomer	relative enthalpy (kJ/mol)
C=C/C=C/C(=O)CCC=C	0
C=C/C=C\C(=O)CCC=C	7